# Reaction thermochemistry, calculated (gas phase, 298.15 K, from a machine-learned potential, ±3 kJ/mol)

| reaction | type | heat of reaction (kJ/mol) | Gibbs energy of reaction (kJ/mol) | log10 K |
| --- | --- | --- | --- | --- |
| C#Cc1cccnc1N=[N+]=[N-] + nitric acid, O[N+](=O)[O-] = C#Cc1cc([N+](=O)[O-])cnc1N=[N+]=[N-] + water, O | nitration of the aromatic ring with nitric acid | -115.0 | -109.4 | 19.2 |
| C#Cc1cccnc1N=[N+]=[N-] + chlorine, ClCl = C#Cc1ccc(Cl)nc1N=[N+]=[N-] + hydrogen chloride, Cl | chlorination of the aromatic ring | -125.7 | -123.6 | 21.7 |
| C#Cc1cccnc1N=[N+]=[N-] + chlorine, ClCl = C#Cc1c(Cl)ccnc1N=[N+]=[N-] + hydrogen chloride, Cl | chlorination of the aromatic ring | -117.0 | -114.7 | 20.1 |
| C#Cc1cccnc1N=[N+]=[N-] + hydrogen, [H][H] = C#Cc1cccnc1N + nitrogen, N#N | reduction of the azide with hydrogen | -345.6 | -353.3 | 61.9 |
| C#Cc1cccnc1N=[N+]=[N-] + acetylene, C#C = C#Cc1cccnc1-n1ccnn1 | addition of acetylene to the azide | -242.5 | -189.1 | 33.1 |
| C#Cc1cccnc1N=[N+]=[N-] + nitric acid, O[N+](=O)[O-] = C#Cc1c([N+](=O)[O-])ccnc1N=[N+]=[N-] + water, O | nitration of the aromatic ring with nitric acid | -94.9 | -89.2 | 15.6 |
| C#Cc1cccnc1N=[N+]=[N-] + hydrogen, [H][H] = C=Cc1cccnc1N=[N+]=[N-] | hydrogenation of the C#C bond to C=C | -175.4 | -138.6 | 24.3 |
| C#Cc1cccnc1N=[N+]=[N-] + methane, C = acetylene, C#C + Cc1cccnc1N=[N+]=[N-] | exchange of groups with methane | 23.8 | 23.0 | -4.0 |